Electron affinities of radicals (calculated, isolated molecules, 298.15 K, machine-learned potential, ±0.02 eV)

radical	anion	electron affinity (eV)
[CH2]C(=O)ON=Cc1ccc(N)cc1	[CH2-]C(=O)ON=Cc1ccc(N)cc1	1.951
CC(C)[CH]C(=O)ON=COc1ccccc1	CC(C)[CH-]C(=O)ON=COc1ccccc1	1.981
CC(C)C=NOC(=O)C[CH]C(=O)O	CC(C)C=NOC(=O)C[CH-]C(=O)O	2.012
[CH2]C(=O)ON=Cc1ccc(C)cc1	[CH2-]C(=O)ON=Cc1ccc(C)cc1	2.037
[CH2]C(=O)ON=Cc1cccs1	[CH2-]C(=O)ON=Cc1cccs1	2.142
[CH2]C(=O)ON=Cc1ccc(F)cc1	[CH2-]C(=O)ON=Cc1ccc(F)cc1	2.144
[CH2]C(=O)ON=Cc1ccc([N+](=O)[O-])cc1	[CH2-]C(=O)ON=Cc1ccc([N+](=O)[O-])cc1	2.448
CC(=O)ON=Cc1ccc([NH])cc1	CC(=O)ON=Cc1ccc([NH-])cc1	2.470
CC(C)C=NOC(=O)[CH]CC(=O)O	CC(C)C=NOC(=O)[CH-]CC(=O)O	2.677
CC(C)C=NOC(=O)[CH]C(=O)O	CC(C)C=NOC(=O)[CH-]C(=O)O	3.169
CC(C)C=NOC(=O)CCC([O])=O	CC(C)C=NOC(=O)CCC(=O)[O-]	3.741
CC(C)C=NOC(=O)CC([O])=O	CC(C)C=NOC(=O)CC(=O)[O-]	3.971